# Computed enthalpies of isomers (gas phase, 298.15 K)

## C6H12O3S (±0.8 kJ/mol)

isomer,enthalpy above the lowest of these (kJ/mol)
C[C@@H](O)CC(=O)C[S@](C)=O,1
C[C@@H](O)CC(=O)C[S@@](C)=O,0

## C15H32N6O2 (±1.4 kJ/mol)

isomer,enthalpy above the lowest of these (kJ/mol)
CON(CN)[C@@]12CC[C@@H](O[C@]3(N(C)C)NCC[C@H]3NN)[C@@H]1CC2,18
CON(CN)[C@@]12CC[C@@H]1[C@H](O[C@@]1(N(C)C)NCC[C@H]1NN)CC2,16
CON(CN)[C@@]12CC[C@@H](O[C@@]3(N(C)C)NCC[C@@H]3NN)[C@@H]1CC2,4
CON(CN)[C@@]12CC[C@@H]1[C@H](O[C@@]1(N(C)C)NCC[C@@H]1NN)CC2,0

## C4H4Cl2 (±0.7 kJ/mol)

isomer,enthalpy above the lowest of these (kJ/mol)
C=C(Cl)/C=C\Cl,14
C=C(Cl)/C=C/Cl,0